# Calculated geometry and vibrations (gas phase, Å, at the energy minimum)

## OB(O)[C@H](O)CCCl, C3H8BClO3

Frequencies (harmonic, cm-1): 51, 65, 98, 156, 207, 252, 293, 312, 408, 474, 492, 586, 671, 675, 748, 778, 822, 927, 1012, 1022, 1062, 1084, 1105, 1181, 1183, 1260, 1305, 1318, 1348, 1388, 1454, 1464, 1491, 1501, 3003, 3040, 3089, 3097, 3157, 3810, 3843, 3855
Zero-point energy: 78.8 kcal/mol
Entropy at 298.15 K (vibrations below 60 cm^-1 counted as 60): 404.7 J/(mol K)
Rotational constants (GHz): 2.722, 0.827, 0.731

16
OB(O)[C@H](O)CCCl C3H8BClO3
O -0.437 1.553 -1.882
B -0.924 0.857 -0.825
O -2.122 0.221 -0.907
C -0.105 0.764 0.531
O 1.153 1.414 0.280
C 0.085 -0.663 1.039
C 0.771 -1.540 0.013
Cl 1.056 -3.178 0.666
H 0.419 1.929 -1.655
H -2.541 0.350 -1.760
H -0.657 1.319 1.297
H 1.622 1.519 1.110
H -0.892 -1.083 1.281
H 0.675 -0.656 1.959
H 1.740 -1.141 -0.271
H 0.158 -1.665 -0.877

## OB(O)C[C@H](O)[SiH3], C2H9BO3Si

Frequencies (harmonic, cm-1): 69, 85, 140, 156, 234, 280, 318, 353, 390, 447, 520, 600, 636, 652, 758, 766, 802, 859, 934, 956, 959, 973, 1035, 1059, 1126, 1150, 1218, 1298, 1306, 1362, 1408, 1440, 1456, 2232, 2254, 2266, 2991, 3022, 3079, 3736, 3834, 3851
Zero-point energy: 75.8 kcal/mol
Entropy at 298.15 K (vibrations below 60 cm^-1 counted as 60): 391.5 J/(mol K)
Rotational constants (GHz): 4.446, 1.062, 0.887

16
OB(O)C[C@H](O)[SiH3] C2H9BO3Si
O 2.090 0.960 -1.066
B 1.431 1.319 0.067
O 1.988 2.254 0.887
C 0.028 0.705 0.475
C -0.222 -0.712 -0.034
O -0.070 -0.677 -1.477
Si -1.943 -1.347 0.413
H 1.563 0.324 -1.566
H 2.817 2.581 0.529
H -0.760 1.364 0.094
H -0.068 0.720 1.563
H 0.542 -1.377 0.384
H -0.226 -1.558 -1.826
H -2.952 -0.352 0.004
H -2.185 -2.614 -0.313
H -2.034 -1.591 1.866

## OB(O)C[C@H](O)c1ccc(F)cc1, C8H10BFO3

Frequencies (harmonic, cm-1): 32, 59, 62, 85, 176, 193, 228, 308, 323, 366, 406, 420, 426, 441, 463, 547, 568, 573, 631, 647, 732, 754, 773, 808, 833, 841, 857, 886, 960, 980, 984, 1033, 1037, 1075, 1110, 1123, 1163, 1175, 1222, 1240, 1266, 1300, 1316, 1322, 1380, 1389, 1414, 1442, 1455, 1460, 1552, 1645, 1659, 3006, 3031, 3094, 3177, 3191, 3215, 3216, 3742, 3831, 3851
Zero-point energy: 112.2 kcal/mol
Entropy at 298.15 K (vibrations below 60 cm^-1 counted as 60): 459.5 J/(mol K)
Rotational constants (GHz): 2.285, 0.317, 0.307

23
OB(O)C[C@H](O)c1ccc(F)cc1 C8H10BFO3
O -1.170 2.976 -2.757
B -0.157 2.410 -2.042
O 1.061 3.015 -2.034
C -0.456 1.062 -1.266
C 0.394 0.834 -0.023
O 1.766 0.893 -0.447
C 0.095 -0.477 0.659
C 0.531 -1.682 0.106
C 0.227 -2.893 0.712
C -0.525 -2.880 1.875
F -0.823 -4.049 2.465
C -0.973 -1.708 2.452
C -0.651 -0.504 1.833
H -0.873 3.767 -3.213
H 1.687 2.488 -1.524
H -1.510 1.022 -0.986
H -0.293 0.220 -1.947
H 0.210 1.641 0.694
H 2.323 0.689 0.308
H 1.118 -1.669 -0.802
H 0.558 -3.835 0.301
H -1.551 -1.744 3.363
H -0.988 0.426 2.274

## OB(O)C[C@H](O)c1cccs1, C6H9BO3S

Frequencies (harmonic, cm-1): 25, 62, 80, 88, 182, 216, 287, 322, 346, 380, 437, 472, 538, 559, 604, 627, 650, 700, 716, 752, 766, 805, 848, 852, 878, 917, 977, 1037, 1060, 1073, 1099, 1125, 1160, 1200, 1238, 1264, 1305, 1347, 1383, 1400, 1422, 1448, 1456, 1483, 1578, 3007, 3030, 3098, 3206, 3225, 3254, 3744, 3832, 3850
Zero-point energy: 96.4 kcal/mol
Entropy at 298.15 K (vibrations below 60 cm^-1 counted as 60): 437.4 J/(mol K)
Rotational constants (GHz): 2.403, 0.452, 0.445

20
OB(O)C[C@H](O)c1cccs1 C6H9BO3S
O -0.715 3.310 -1.995
B -0.840 2.575 -0.854
O -1.724 2.982 0.095
C 0.068 1.288 -0.695
C -0.535 0.187 0.166
O -0.826 0.778 1.445
C 0.337 -1.018 0.322
C 0.030 -2.308 -0.015
C 1.084 -3.221 0.262
C 2.169 -2.602 0.812
S 1.921 -0.917 0.989
H -1.283 4.084 -1.973
H -1.684 2.394 0.860
H 1.021 1.589 -0.246
H 0.310 0.878 -1.676
H -1.471 -0.159 -0.287
H -1.083 0.075 2.048
H -0.918 -2.587 -0.452
H 1.038 -4.281 0.066
H 3.098 -3.046 1.127

## O[C@H](Br)CF, C2H4BrFO

Frequencies (harmonic, cm-1): 106, 215, 312, 332, 465, 566, 704, 915, 1016, 1098, 1155, 1229, 1281, 1316, 1416, 1448, 1504, 3067, 3146, 3147, 3788
Zero-point energy: 40.4 kcal/mol
Entropy at 298.15 K (vibrations below 60 cm^-1 counted as 60): 326.7 J/(mol K)
Rotational constants (GHz): 5.274, 1.969, 1.655

9
O[C@H](Br)CF C2H4BrFO
O -1.221 0.596 0.817
C 0.099 0.494 0.449
Br 0.660 2.027 -0.665
C 0.389 -0.784 -0.299
F -0.496 -0.891 -1.357
H -1.758 0.419 0.036
H 0.710 0.571 1.342
H 1.404 -0.801 -0.687
H 0.213 -1.631 0.365

## O[C@H](CBr)c1ccccc1, C8H9BrO

Frequencies (harmonic, cm-1): 32, 82, 90, 186, 239, 250, 365, 400, 409, 494, 521, 595, 626, 678, 713, 774, 825, 862, 874, 935, 992, 1008, 1015, 1019, 1049, 1095, 1122, 1172, 1186, 1196, 1220, 1240, 1253, 1336, 1358, 1374, 1427, 1467, 1488, 1534, 1635, 1655, 3020, 3102, 3168, 3178, 3184, 3195, 3206, 3213, 3789
Zero-point energy: 95.6 kcal/mol
Entropy at 298.15 K (vibrations below 60 cm^-1 counted as 60): 410.9 J/(mol K)
Rotational constants (GHz): 2.912, 0.378, 0.358

19
O[C@H](CBr)c1ccccc1 C8H9BrO
O -1.140 2.126 -0.516
C -0.211 1.504 0.343
C 1.208 1.956 0.040
Br 1.388 3.879 0.314
C -0.281 0.012 0.141
C 0.018 -0.843 1.199
C 0.016 -2.221 1.014
C -0.287 -2.753 -0.235
C -0.590 -1.902 -1.293
C -0.586 -0.524 -1.109
H -1.011 3.077 -0.439
H -0.437 1.735 1.389
H 1.460 1.771 -1.000
H 1.930 1.486 0.701
H 0.243 -0.430 2.174
H 0.241 -2.876 1.843
H -0.294 -3.824 -0.380
H -0.832 -2.313 -2.263
H -0.837 0.141 -1.922